Reaction enthalpies from bond strengths (calculated, gas phase, 298.15 K, bond dissociation enthalpies in kJ/mol, from a machine-learned potential, ±2 kJ/mol)

2-cyanomethylpyridine (N#CCc1ccccn1) + hydrogen fluoride (F) → 2-fluoromethylpyridine (FCc1ccccn1) + hydrogen cyanide (C#N); broken C-C in 2-cyanomethylpyridine (N#CCc1ccccn1) 458, F-H in hydrogen fluoride (F) 570; formed C-F in 2-fluoromethylpyridine (FCc1ccccn1) 423, C-H in hydrogen cyanide (C#N) 528; ΔH 1028 - 951 = 77 kJ/mol

C=CC(C=O)CO + ammonia (N) → formamide (NC=O) + C=CCCO; broken C-C in C=CC(C=O)CO 296, N-H in ammonia (N) 449; formed C-N in formamide (NC=O) 416, C-H in C=CCCO 366; ΔH 745 - 782 = -37 kJ/mol

CC(=O)C(=O)CC(=O)O + hydrogen peroxide (OO) → O=C(O)CC(=O)C(=O)O + methanol (CO); broken C-C in CC(=O)C(=O)CC(=O)O 354, O-O in hydrogen peroxide (OO) 210; formed C-O in O=C(O)CC(=O)C(=O)O 444, C-O in methanol (CO) 384; ΔH 564 - 828 = -264 kJ/mol

CC(C)(C)CCN=O + water (O) → tert-butanol (CC(C)(C)O) + CCN=O; broken C-C in CC(C)(C)CCN=O 355, O-H in water (O) 496; formed C-O in tert-butanol (CC(C)(C)O) 402, C-H in CCN=O 423; ΔH 851 - 825 = 26 kJ/mol